Vibrations (computed, gas phase, harmonic)

NN(B(O)O)[C@@H](Nc1nncs1)Oc1cncs1, C6H9BN6O3S2:

Frequencies (harmonic, cm-1): 16, 36, 41, 46, 64, 72, 124, 158, 170, 189, 225, 246, 285, 303, 330, 337, 349, 433, 477, 489, 511, 527, 545, 567, 594, 607, 609, 628, 648, 666, 682, 743, 758, 780, 791, 805, 838, 851, 877, 895, 908, 964, 1009, 1039, 1050, 1072, 1127, 1138, 1183, 1219, 1230, 1252, 1270, 1276, 1339, 1357, 1379, 1403, 1466, 1469, 1473, 1490, 1504, 1546, 1568, 1706, 3088, 3230, 3241, 3247, 3470, 3548, 3593, 3796, 3884
Zero-point energy: 5.136 eV
Entropy at 298.15 K (vibrations below 60 cm^-1 counted as 60): 560.1 J/(mol K)
Rotational constants (GHz): 0.404, 0.264, 0.185

N[C@@H](C(=O)NC[C@@H]1CO1)C1CCC1, C9H16N2O2:

Frequencies (harmonic, cm-1): 30, 40, 60, 80, 89, 130, 170, 228, 252, 275, 301, 323, 337, 374, 484, 522, 574, 635, 658, 689, 747, 771, 782, 806, 841, 878, 892, 914, 939, 955, 962, 970, 1007, 1041, 1044, 1066, 1116, 1128, 1152, 1162, 1166, 1177, 1201, 1212, 1250, 1253, 1258, 1262, 1276, 1279, 1285, 1314, 1326, 1376, 1402, 1413, 1443, 1476, 1483, 1491, 1518, 1536, 1566, 1660, 1734, 3037, 3045, 3051, 3058, 3071, 3095, 3115, 3116, 3117, 3121, 3133, 3134, 3217, 3503, 3598, 3608
Zero-point energy: 6.869 eV
Entropy at 298.15 K (vibrations below 60 cm^-1 counted as 60): 483.0 J/(mol K)
Rotational constants (GHz): 1.409, 0.462, 0.427

c1nnc(CC2C[C@@H]3CCCC[C@H]3C2)o1, C12H18N2O:

Frequencies (harmonic, cm-1): 29, 46, 79, 113, 156, 190, 250, 283, 322, 334, 340, 395, 416, 466, 480, 518, 585, 610, 656, 682, 781, 797, 818, 842, 852, 857, 876, 891, 926, 944, 953, 964, 975, 975, 1004, 1032, 1054, 1067, 1076, 1094, 1113, 1122, 1135, 1139, 1144, 1191, 1208, 1220, 1238, 1256, 1265, 1285, 1297, 1308, 1313, 1327, 1337, 1345, 1350, 1359, 1376, 1379, 1387, 1405, 1410, 1411, 1480, 1488, 1492, 1494, 1500, 1505, 1509, 1561, 1617, 2967, 2981, 3012, 3016, 3018, 3022, 3037, 3042, 3058, 3064, 3068, 3069, 3075, 3079, 3094, 3098, 3118, 3297
Zero-point energy: 7.923 eV
Entropy at 298.15 K (vibrations below 60 cm^-1 counted as 60): 463.3 J/(mol K)
Rotational constants (GHz): 0.980, 0.442, 0.397

C#CCCC=C=Cc1ccc(N)cc1, C13H13N:

Frequencies (harmonic, cm-1): 30, 40, 63, 92, 111, 159, 192, 234, 273, 286, 317, 340, 369, 398, 412, 422, 500, 515, 577, 634, 636, 645, 657, 659, 710, 756, 791, 822, 828, 845, 858, 887, 899, 946, 953, 973, 1018, 1032, 1067, 1093, 1136, 1145, 1196, 1208, 1225, 1250, 1298, 1306, 1337, 1357, 1368, 1379, 1439, 1477, 1480, 1490, 1559, 1631, 1656, 1673, 2009, 2175, 3032, 3046, 3072, 3092, 3129, 3139, 3166, 3167, 3183, 3192, 3462, 3563, 3665
Zero-point energy: 5.997 eV
Entropy at 298.15 K (vibrations below 60 cm^-1 counted as 60): 486.1 J/(mol K)
Rotational constants (GHz): 1.483, 0.366, 0.331